Conformers (calculated, isolated molecules, atoms numbered as in the SMILES, hydrogens last, machine-learned potential, ±0.1 kcal/mol):

C=C[C@H](C#N)OC(=O)Cc1cccs1:

conformer	shape	energy above the lowest (kcal/mol)
1	C1-C2-C3-C4 0°; C2-C3-O6-C7 -84°; C3-O6-C7-O8 -3°; O6-C7-C9-C10 -84°; C7-C9-C10-C11 104°	0.00
2	C1-C2-C3-C4 -1°; C2-C3-O6-C7 -82°; C3-O6-C7-O8 -4°; O6-C7-C9-C10 -79°; C7-C9-C10-C11 107°	0.01
3	C1-C2-C3-C4 0°; C2-C3-O6-C7 -82°; C3-O6-C7-O8 -3°; O6-C7-C9-C10 -82°; C7-C9-C10-C11 95°	0.01
4	C1-C2-C3-C4 -129°; C2-C3-O6-C7 -85°; C3-O6-C7-O8 -8°; O6-C7-C9-C10 -80°; C7-C9-C10-C11 -95°	0.21
5	C1-C2-C3-C4 -3°; C2-C3-O6-C7 -159°; C3-O6-C7-O8 4°; O6-C7-C9-C10 77°; C7-C9-C10-C11 77°	0.41

C=C[C@H](C#N)OC(C)=O:

conformer	shape	energy above the lowest (kcal/mol)
1	C1-C2-C3-C4 1°; C2-C3-O6-C7 -84°; C3-O6-C7-C8 180°	0.00
2	C1-C2-C3-C4 -3°; C2-C3-O6-C7 -157°; C3-O6-C7-C8 -179°	0.04
3	C1-C2-C3-C4 -129°; C2-C3-O6-C7 -89°; C3-O6-C7-C8 177°	0.37
4	C1-C2-C3-C4 125°; C2-C3-O6-C7 -159°; C3-O6-C7-C8 -179°	0.90
5	C1-C2-C3-C4 -125°; C2-C3-O6-C7 66°; C3-O6-C7-C8 180°	1.95

C=C[C@H](C)OC(=O)CC:

conformer	shape	energy above the lowest (kcal/mol)
1	C1-C2-C3-C4 -126°; C2-C3-O5-C6 -85°; C3-O5-C6-O7 -4°; O5-C6-C8-C9 170°	0.00
2	C1-C2-C3-C4 120°; C2-C3-O5-C6 -155°; C3-O5-C6-O7 0°; O5-C6-C8-C9 -179°	0.07
3	C1-C2-C3-C4 -116°; C2-C3-O5-C6 -156°; C3-O5-C6-O7 0°; O5-C6-C8-C9 180°	0.10
4	C1-C2-C3-C4 -8°; C2-C3-O5-C6 -153°; C3-O5-C6-O7 1°; O5-C6-C8-C9 -179°	0.42
5	C1-C2-C3-C4 -4°; C2-C3-O5-C6 -80°; C3-O5-C6-O7 -1°; O5-C6-C8-C9 173°	0.48

C=C[C@H](C)OC(=O)CC#CC:

conformer	shape	energy above the lowest (kcal/mol)
1	C1-C2-C3-C4 124°; C2-C3-O5-C6 -153°; C3-O5-C6-O7 -2°; O5-C6-C8-C9 -50°	0.00
2	C1-C2-C3-C4 -128°; C2-C3-O5-C6 -84°; C3-O5-C6-O7 -4°; O5-C6-C8-C9 169°	0.12
3	C1-C2-C3-C4 -126°; C2-C3-O5-C6 -82°; C3-O5-C6-O7 -5°; O5-C6-C8-C9 -64°	0.20
4	C1-C2-C3-C4 -117°; C2-C3-O5-C6 -156°; C3-O5-C6-O7 0°; O5-C6-C8-C9 179°	0.21
5	C1-C2-C3-C4 -116°; C2-C3-O5-C6 -155°; C3-O5-C6-O7 -2°; O5-C6-C8-C9 -57°	0.46